Computed effects of one substituent (gas phase, 298.15 K, ±0.6 kcal/mol)

**Bond dissociation enthalpy**

| substituent | molecule | product | bond dissociation enthalpy (kcal/mol) |
| --- | --- | --- | --- |
| dimethylamino | CC(=O)COC(=O)c1cccc(N(C)C)c1 | CC(=O)COC(=O)c1c[c]cc(N(C)C)c1 + [H] | 112.6 |
| tert-butyl | CC(=O)COC(=O)c1cccc(C(C)(C)C)c1 | CC(=O)COC(=O)c1c[c]cc(C(C)(C)C)c1 + [H] | 112.7 |
| aminomethyl | CC(=O)COC(=O)c1cccc(CN)c1 | CC(=O)COC(=O)c1c[c]cc(CN)c1 + [H] | 112.7 |
| isopropyl | CC(=O)COC(=O)c1cccc(C(C)C)c1 | CC(=O)COC(=O)c1c[c]cc(C(C)C)c1 + [H] | 112.8 |
| amino | CC(=O)COC(=O)c1cccc(N)c1 | CC(=O)COC(=O)c1c[c]cc(N)c1 + [H] | 112.9 |
| acetamido | CC(=O)COC(=O)c1cccc(NC(C)=O)c1 | CC(=O)COC(=O)c1c[c]cc(NC(C)=O)c1 + [H] | 112.9 |
| hydroxymethyl | CC(=O)COC(=O)c1cccc(CO)c1 | CC(=O)COC(=O)c1c[c]cc(CO)c1 + [H] | 112.9 |
| methyl | CC(=O)COC(=O)c1cccc(C)c1 | CC(=O)COC(=O)c1c[c]cc(C)c1 + [H] | 112.9 |
| H | CC(=O)COC(=O)c1ccccc1 | CC(=O)COC(=O)c1c[c]ccc1 + [H] | 113.0 |
| hydroxy | CC(=O)COC(=O)c1cccc(O)c1 | CC(=O)COC(=O)c1c[c]cc(O)c1 + [H] | 113.0 |
| acetyl | CC(=O)COC(=O)c1cccc(C(C)=O)c1 | CC(=O)COC(=O)c1c[c]cc(C(C)=O)c1 + [H] | 113.0 |
| mercapto | CC(=O)COC(=O)c1cccc(S)c1 | CC(=O)COC(=O)c1c[c]cc(S)c1 + [H] | 113.0 |
| bromo | CC(=O)COC(=O)c1cccc(Br)c1 | CC(=O)COC(=O)c1c[c]cc(Br)c1 + [H] | 113.2 |
| formyl | CC(=O)COC(=O)c1cccc(C=O)c1 | CC(=O)COC(=O)c1c[c]cc(C=O)c1 + [H] | 113.2 |
| carbamoyl | CC(=O)COC(=O)c1cccc(C(N)=O)c1 | CC(=O)COC(=O)c1c[c]cc(C(N)=O)c1 + [H] | 113.2 |
| chloro | CC(=O)COC(=O)c1cccc(Cl)c1 | CC(=O)COC(=O)c1c[c]cc(Cl)c1 + [H] | 113.2 |
| ethynyl | C#Cc1cccc(C(=O)OCC(C)=O)c1 | C#Cc1c[c]cc(C(=O)OCC(C)=O)c1 + [H] | 113.3 |
| carboxy | CC(=O)COC(=O)c1cccc(C(=O)O)c1 | CC(=O)COC(=O)c1c[c]cc(C(=O)O)c1 + [H] | 113.5 |
| methylsulfonyl | CC(=O)COC(=O)c1cccc(S(C)(=O)=O)c1 | CC(=O)COC(=O)c1c[c]cc(S(C)(=O)=O)c1 + [H] | 113.5 |
| nitro | CC(=O)COC(=O)c1cccc([N+](=O)[O-])c1 | CC(=O)COC(=O)c1c[c]cc([N+](=O)[O-])c1 + [H] | 113.8 |

| substituent | molecule | product | bond dissociation enthalpy (kcal/mol) |
| --- | --- | --- | --- |
| ethynyl | C#CCOC(=O)C(O)C(=O)OC | C#C[CH]OC(=O)C(O)C(=O)OC + [H] | 87.9 |
| phenyl | COC(=O)C(O)C(=O)OCc1ccccc1 | COC(=O)C(O)C(=O)O[CH]c1ccccc1 + [H] | 88.0 |
| formyl | COC(=O)C(O)C(=O)OCC=O | COC(=O)C(O)C(=O)O[CH]C=O + [H] | 90.7 |
| cyano | COC(=O)C(O)C(=O)OCC#N | COC(=O)C(O)C(=O)O[CH]C#N + [H] | 91.4 |
| carboxy | COC(=O)C(O)C(=O)OCC(=O)O | COC(=O)C(O)C(=O)O[CH]C(=O)O + [H] | 94.6 |
| methylthio | COC(=O)C(O)C(=O)OCSC | COC(=O)C(O)C(=O)O[CH]SC + [H] | 95.8 |
| amino | COC(=O)C(O)C(=O)OCN | COC(=O)C(O)C(=O)O[CH]N + [H] | 97.5 |
| mercapto | COC(=O)C(O)C(=O)OCS | COC(=O)C(O)C(=O)O[CH]S + [H] | 97.8 |
| aminomethyl | COC(=O)C(O)C(=O)OCCN | COC(=O)C(O)C(=O)O[CH]CN + [H] | 98.4 |
| hydroxy | COC(=O)C(O)C(=O)OCO | COC(=O)C(O)C(=O)O[CH]O + [H] | 98.7 |
| methoxy | COCOC(=O)C(O)C(=O)OC | CO[CH]OC(=O)C(O)C(=O)OC + [H] | 98.9 |
| ethyl | CCCOC(=O)C(O)C(=O)OC | CC[CH]OC(=O)C(O)C(=O)OC + [H] | 99.0 |
| chloro | COC(=O)C(O)C(=O)OCCl | COC(=O)C(O)C(=O)O[CH]Cl + [H] | 99.3 |
| isopropyl | COC(=O)C(O)C(=O)OCC(C)C | COC(=O)C(O)C(=O)O[CH]C(C)C + [H] | 99.6 |
| H | COC(=O)C(O)C(=O)OC | [CH2]OC(=O)C(O)C(=O)OC + [H] | 99.8 |
| tert-butyl | COC(=O)C(O)C(=O)OCC(C)(C)C | COC(=O)C(O)C(=O)O[CH]C(C)(C)C + [H] | 99.8 |
| bromo | COC(=O)C(O)C(=O)OCBr | COC(=O)C(O)C(=O)O[CH]Br + [H] | 99.9 |
| benzyl | COC(=O)C(O)C(=O)OCCc1ccccc1 | COC(=O)C(O)C(=O)O[CH]Cc1ccccc1 + [H] | 100.6 |
| methylsulfonyl | COC(=O)C(O)C(=O)OCS(C)(=O)=O | COC(=O)C(O)C(=O)O[CH]S(C)(=O)=O + [H] | 101.8 |
| acetoxy | COC(=O)C(O)C(=O)OCOC(C)=O | COC(=O)C(O)C(=O)O[CH]OC(C)=O + [H] | 103.0 |

**Deprotonation enthalpy**

| substituent | molecule | product | deprotonation enthalpy (kcal/mol) |
| --- | --- | --- | --- |
| nitro | O=[N+]([O-])COc1cccc(F)c1 | O=[N+]([O-])[CH-]Oc1cccc(F)c1 | 346.9 |
| formyl | O=CCOc1cccc(F)c1 | O=C[CH-]Oc1cccc(F)c1 | 351.1 |
| acetyl | CC(=O)COc1cccc(F)c1 | CC(=O)[CH-]Oc1cccc(F)c1 | 355.1 |
| methylsulfonyl | CS(=O)(=O)COc1cccc(F)c1 | CS(=O)(=O)[CH-]Oc1cccc(F)c1 | 356.6 |
| carboxy | O=C(O)COc1cccc(F)c1 | O=C(O)[CH-]Oc1cccc(F)c1 | 356.9 |
| methoxycarbonyl | COC(=O)COc1cccc(F)c1 | COC(=O)[CH-]Oc1cccc(F)c1 | 360.2 |
| cyano | N#CCOc1cccc(F)c1 | N#C[CH-]Oc1cccc(F)c1 | 360.4 |
| carbamoyl | NC(=O)COc1cccc(F)c1 | NC(=O)[CH-]Oc1cccc(F)c1 | 365.6 |